Proton affinities (computed, isolated molecules, 298.15 K, machine-learned potential, ±0.6 kcal/mol)

CN(CO)C(=O)Cc1cccs1

ion formed               atom  proton affinity (kcal/mol)
CN(CO)C(=[OH+])Cc1cccs1  O     218.3

C=CCOC(=O)C(O)c1ccccc1

ion formed                   atom  proton affinity (kcal/mol)
C=CCOC(=[OH+])C(O)c1ccccc1   O     207.0
C=CCOC(=O)C([OH2+])c1ccccc1  O     199.3
C=CC[OH+]C(=O)C(O)c1ccccc1   O     189.1

CC1CCC(C(=O)O)C(C(C)(C)C)C1

ion formed                       atom  proton affinity (kcal/mol)
CC1CCC(C(O)=[OH+])C(C(C)(C)C)C1  O     200.7

Cc1cccc(Cl)c1C(=O)O

ion formed               atom  proton affinity (kcal/mol)
Cc1cccc(Cl)c1C(O)=[OH+]  O     201.5